Reaction energies, calculated (gas phase, 298.15 K, ±0.6 kcal/mol)

reaction: heat of reaction (kcal/mol) | ΔG (kcal/mol)
NC(=O)N(N)C1CCC1 + water (O) → ammonia (N) + NN(C(=O)O)C1CCC1: 2.3 | 2.6
NC(=O)N1CCNC1 + water (O) → ammonia (N) + O=C(O)N1CCNC1: -1.0 | -1.1
NC(=O)Nc1ccns1 + water (O) → NC(=O)O + Nc1ccns1: 1.5 | -0.2
NC(=O)Nc1nnno1 + water (O) → ammonia (N) + O=C(O)Nc1nnno1: 5.6 | 6.0
NC(=O)Oc1cnns1 + water (O) → NC(=O)O + Oc1cnns1: 0.1 | -1.0
NC(=O)Oc1nnon1 + water (O) → NC(=O)O + Oc1nnon1: -6.0 | -6.3
NC(=O)SC1CC1S + chlorine (ClCl) → NC(=O)SC1(Cl)CC1S + hydrogen chloride (Cl): -25.4 | -24.0
NC(=O)c1c[nH]nn1 + water (O) → ammonia (N) + O=C(O)c1c[nH]nn1: 4.9 | 5.4